Bond dissociation enthalpies (computed, isolated molecules, 298.15 K, ±2 kJ/mol)

CC(C)(C)COC(=O)COP(=O)(O)O:

{"bond": "C-C", "radicals_formed": "[CH3] (methyl radical) + C[C](C)COC(=O)COP(=O)(O)O", "bond_dissociation_enthalpy_kj_per_mol": 368}
{"bond": "C-C", "radicals_formed": "C[C](C)C (tert-butyl radical) + [CH2]OC(=O)COP(=O)(O)O", "bond_dissociation_enthalpy_kj_per_mol": 371}
{"bond": "C-O", "radicals_formed": "[CH2]C(=O)OCC(C)(C)C + [O]P(=O)(O)O", "bond_dissociation_enthalpy_kj_per_mol": 378}
{"bond": "C-H", "radicals_formed": "CC(C)(C)COC(=O)[CH]OP(=O)(O)O + [H] (hydrogen atom)", "bond_dissociation_enthalpy_kj_per_mol": 386}
{"bond": "C-C", "radicals_formed": "CC(C)(C)CO[C]=O + [CH2]OP(=O)(O)O", "bond_dissociation_enthalpy_kj_per_mol": 397}
{"bond": "C-O", "radicals_formed": "[CH2]C(C)(C)C + [O]C(=O)COP(=O)(O)O", "bond_dissociation_enthalpy_kj_per_mol": 401}
{"bond": "C-H", "radicals_formed": "CC(C)(C)[CH]OC(=O)COP(=O)(O)O + [H] (hydrogen atom)", "bond_dissociation_enthalpy_kj_per_mol": 426}
{"bond": "C-H", "radicals_formed": "[CH2]C(C)(C)COC(=O)COP(=O)(O)O + [H] (hydrogen atom)", "bond_dissociation_enthalpy_kj_per_mol": 428}
{"bond": "C-O", "radicals_formed": "CC(C)(C)C[O] + O=[C]COP(=O)(O)O", "bond_dissociation_enthalpy_kj_per_mol": 428}
{"bond": "O-H", "radicals_formed": "CC(C)(C)COC(=O)COP([O])(=O)O + [H] (hydrogen atom)", "bond_dissociation_enthalpy_kj_per_mol": 489}
{"bond": "O-P", "radicals_formed": "CC(C)(C)COC(=O)C[O] + O=[P](O)O", "bond_dissociation_enthalpy_kj_per_mol": 492}
{"bond": "O-P", "radicals_formed": "CC(C)(C)COC(=O)CO[P](=O)O + [OH] (hydroxyl radical)", "bond_dissociation_enthalpy_kj_per_mol": 523}

FC(F)(F)ON1CC1C1CC1:

{"bond": "N-O", "radicals_formed": "[O]C(F)(F)F + C1CC1C1C[N]1", "bond_dissociation_enthalpy_kj_per_mol": 267}
{"bond": "C-O", "radicals_formed": "F[C](F)F + [O]N1CC1C1CC1", "bond_dissociation_enthalpy_kj_per_mol": 354}
{"bond": "C-H", "radicals_formed": "FC(F)(F)ON1C[C]1C1CC1 + [H] (hydrogen atom)", "bond_dissociation_enthalpy_kj_per_mol": 432}
{"bond": "C-H", "radicals_formed": "FC(F)(F)ON1CC1[C]1CC1 + [H] (hydrogen atom)", "bond_dissociation_enthalpy_kj_per_mol": 442}
{"bond": "C-H", "radicals_formed": "FC(F)(F)ON1[CH]C1C1CC1 + [H] (hydrogen atom)", "bond_dissociation_enthalpy_kj_per_mol": 444}
{"bond": "C-C", "radicals_formed": "FC(F)(F)ON1[CH]C1 + [CH]1CC1", "bond_dissociation_enthalpy_kj_per_mol": 449}
{"bond": "C-H", "radicals_formed": "FC(F)(F)ON1CC1C1[CH]C1 + [H] (hydrogen atom)", "bond_dissociation_enthalpy_kj_per_mol": 457}
{"bond": "C-F", "radicals_formed": "[F] (fluorine atom) + F[C](F)ON1CC1C1CC1", "bond_dissociation_enthalpy_kj_per_mol": 535}

O=C1OC(O)CC1O:

{"bond": "C-H", "radicals_formed": "O=C1OC(O)C[C]1O + [H] (hydrogen atom)", "bond_dissociation_enthalpy_kj_per_mol": 355}
{"bond": "C-O", "radicals_formed": "O=C1[CH]CC(O)O1 + [OH] (hydroxyl radical)", "bond_dissociation_enthalpy_kj_per_mol": 375}
{"bond": "C-H", "radicals_formed": "O=C1O[C](O)CC1O + [H] (hydrogen atom)", "bond_dissociation_enthalpy_kj_per_mol": 411}
{"bond": "C-O", "radicals_formed": "O=C1O[CH]CC1O + [OH] (hydroxyl radical)", "bond_dissociation_enthalpy_kj_per_mol": 423}
{"bond": "C-H", "radicals_formed": "O=C1OC(O)[CH]C1O + [H] (hydrogen atom)", "bond_dissociation_enthalpy_kj_per_mol": 432}
{"bond": "O-H", "radicals_formed": "[O]C1CC(O)C(=O)O1 + [H] (hydrogen atom)", "bond_dissociation_enthalpy_kj_per_mol": 449}
{"bond": "O-H", "radicals_formed": "[O]C1CC(O)OC1=O + [H] (hydrogen atom)", "bond_dissociation_enthalpy_kj_per_mol": 451}